# Isomers (computed, gas phase, 298.15 K)

## C8H13Cl (±0.018 eV)

{"isomer": "CC(C)CC=C=CCCl", "delta_h_relative_to_the_lowest_isomer_listed_ev": 0.037}
{"isomer": "C#CCCC[C@H](Cl)CC", "delta_h_relative_to_the_lowest_isomer_listed_ev": 0.000}

## C4H8O3S (±0.016 eV)

{"isomer": "C[S@](=O)[C@@H](O)CC=O", "delta_h_relative_to_the_lowest_isomer_listed_ev": 1.281}
{"isomer": "C=C[C@H](O)S(C)(=O)=O", "delta_h_relative_to_the_lowest_isomer_listed_ev": 1.230}
{"isomer": "C[S@](=O)CC(=O)CO", "delta_h_relative_to_the_lowest_isomer_listed_ev": 1.153}
{"isomer": "C/C(O)=C/S(C)(=O)=O", "delta_h_relative_to_the_lowest_isomer_listed_ev": 0.682}
{"isomer": "O=CC[C@H](O)[C@@H](O)S", "delta_h_relative_to_the_lowest_isomer_listed_ev": 0.626}
{"isomer": "CSCOCC(=O)O", "delta_h_relative_to_the_lowest_isomer_listed_ev": 0.345}
{"isomer": "O=C(CCO)OCS", "delta_h_relative_to_the_lowest_isomer_listed_ev": 0.164}
{"isomer": "CCOC(=O)OCS", "delta_h_relative_to_the_lowest_isomer_listed_ev": 0.000}

## C8H9F3O3S (±0.011 eV)

{"isomer": "C=C[C@H](S/C=C/OC(F)(F)F)C(=O)OC", "delta_h_relative_to_the_lowest_isomer_listed_ev": 0.039}
{"isomer": "C=C[C@H](S/C=C\\OC(F)(F)F)C(=O)OC", "delta_h_relative_to_the_lowest_isomer_listed_ev": 0.000}

## C12H14FN3O4S (±0.013 eV)

{"isomer": "C=CO/N=C/c1c(S(N)(=O)=O)cc(C(=O)F)c(CN)c1C", "delta_h_relative_to_the_lowest_isomer_listed_ev": 0.032}
{"isomer": "C=CO/N=C\\c1c(S(N)(=O)=O)cc(C(=O)F)c(CN)c1C", "delta_h_relative_to_the_lowest_isomer_listed_ev": 0.000}

## C9H12ClN3O3S (±0.012 eV)

{"isomer": "CN[C@H]1CO[C@@H]2OC[C@H](Oc3ncns3)[C@]21Cl", "delta_h_relative_to_the_lowest_isomer_listed_ev": 0.741}
{"isomer": "CN[C@H]1CO[C@H]2OC[C@H](Oc3ncns3)[C@@]21Cl", "delta_h_relative_to_the_lowest_isomer_listed_ev": 0.714}
{"isomer": "CN[C@H]1CO[C@H]2OC[C@@H](Oc3ncns3)[C@]21Cl", "delta_h_relative_to_the_lowest_isomer_listed_ev": 0.113}
{"isomer": "CN[C@H]1CO[C@H]2OC[C@H](Oc3ncns3)[C@]21Cl", "delta_h_relative_to_the_lowest_isomer_listed_ev": 0.000}

## C11H11FO (±0.01 eV)

{"isomer": "C=C(C)[C@H]1O[C@H]1c1ccc(F)cc1", "delta_h_relative_to_the_lowest_isomer_listed_ev": 0.037}
{"isomer": "C=C(C)[C@H]1O[C@@H]1c1ccc(F)cc1", "delta_h_relative_to_the_lowest_isomer_listed_ev": 0.000}

## C10H20S2 (±0.02 eV)

{"isomer": "CC(C)(C)CSSCC1CCC1", "delta_h_relative_to_the_lowest_isomer_listed_ev": 0.570}
{"isomer": "CS[C@H]1CCCS[C@H]1C(C)(C)C", "delta_h_relative_to_the_lowest_isomer_listed_ev": 0.000}

## C7H13O3P (±0.009 eV)

{"isomer": "CP(C)/C=C/C(=O)OCCO", "delta_h_relative_to_the_lowest_isomer_listed_ev": 0.012}
{"isomer": "CP(C)/C=C\\C(=O)OCCO", "delta_h_relative_to_the_lowest_isomer_listed_ev": 0.000}